Deprotonation enthalpy by substituent (computed, gas phase, 298.15 K, ±0.5 kcal/mol)

substituent,molecule,product,deprotonation enthalpy (kcal/mol)
hydroxymethyl,CC#CCC(=O)N(C)CCO,CC#C[CH-]C(=O)N(C)CCO,353.0
hydroxy,CC#CCC(=O)N(C)CO,CC#C[CH-]C(=O)N(C)CO,353.2
fluoro,CC#CCC(=O)N(C)CF,CC#C[CH-]C(=O)N(C)CF,355.3
phenoxy,CC#CCC(=O)N(C)COc1ccccc1,CC#C[CH-]C(=O)N(C)COc1ccccc1,355.4
formyl,CC#CCC(=O)N(C)CC=O,CC#C[CH-]C(=O)N(C)CC=O,355.6
chloromethyl,CC#CCC(=O)N(C)CCCl,CC#C[CH-]C(=O)N(C)CCCl,357.1
cyclobutyl,CC#CCC(=O)N(C)CC1CCC1,CC#C[CH-]C(=O)N(C)CC1CCC1,362.0
H,CC#CCC(=O)N(C)C,CC#C[CH-]C(=O)N(C)C,362.3
2-hydroxyethyl,CC#CCC(=O)N(C)CCCO,CC#C[CH-]C(=O)N(C)CCCO,364.6